A relaxed molecule, calculated positions (bohr). Atoms in no particular order

{"atoms": ["H", "C", "O", "H", "H", "H", "H", "C", "H", "C", "H", "H", "H", "H", "H", "C", "C", "C", "C", "H"],
 "positions": [[0.696, -1.716, 2.004], [-1.917, 0.647, -0.047], [-2.968, -3.012, 2.334], [-0.553, -5.437, 4.233], [-1.798, -0.494, -1.754], [-3.885, 1.227, 0.157], [2.695, 5.071, -1.697], [-1.237, -0.992, 2.206], [-1.308, 0.121, 3.954], [1.637, 3.323, -1.837], [1.435, -0.172, -4.022], [-2.58, -3.602, 6.184], [-0.599, 4.377, 1.218], [5.338, 3.9, -5.313], [-3.837, -6.126, 4.359], [-2.446, -4.618, 4.388], [-0.252, 2.928, -0.189], [2.422, 1.609, -3.836], [4.305, 2.139, -5.44], [4.852, 0.83, -6.906]]}

Bonds of each atom but hydrogen, with their lengths:
C2: H5 2.057, H6 2.062, C8 2.868, C17 2.828
O3: C8 2.663, C16 2.659
C8: H1 2.074, C2 2.868, O3 2.663, H9 2.073
C10: H7 2.048, C17 2.538, C18 2.748
C16: O3 2.659, H4 2.068, H12 2.068, H15 2.052
C17: C2 2.828, C10 2.538, H13 2.049
C18: C10 2.748, H11 2.045, C19 2.530
C19: H14 2.046, C18 2.530, H20 2.040

Double bonds: C10=C17, C18=C19

SMILES: C=C/C=C\CCOC

Atoms in the order of the SMILES: C19, C18, C10, C17, C2, C8, O3, C16